## Enthalpies of isomers, calculated (isolated molecules, 298.15 K)

### C15H23F3N2O3 (±1 kcal/mol)

| isomer | enthalpy above the lowest of these (kcal/mol) |
| --- | --- |
| CO[C@]12NCCC[C@H]1[C@H](OC(F)(F)F)[C@H](C(=O)C1CCCC1)N2 | 0.0 |
| NC(=O)[C@H]1NC[C@@H]2CCCOCC[C@H]2[C@H]2OCC[C@@]12C(F)(F)F | 7.3 |

### C12H14O2S (±0.2 kcal/mol)

| isomer | enthalpy above the lowest of these (kcal/mol) |
| --- | --- |
| CSCOC(=O)/C=C/c1ccc(C)cc1 | 0.0 |
| CSCOC(=O)/C=C\c1ccc(C)cc1 | 4.7 |

### C18H29N2O2PS (±0.3 kcal/mol)

| isomer | enthalpy above the lowest of these (kcal/mol) |
| --- | --- |
| Cc1ccncc1[C@H](CC[C@@H]1CCC[C@H](P(C)C)[C@H](S)C1)[N+](=O)[O-] | 0.0 |
| Cc1ccncc1[C@H](CC[C@H]1CCC[C@H](P(C)C)[C@H](S)C1)[N+](=O)[O-] | 0.0 |
| Cc1ccncc1[C@H](CC[C@H]1CCC[C@@H](P(C)C)[C@H](S)C1)[N+](=O)[O-] | 0.9 |
| Cc1ccncc1[C@H](CC[C@H]1CCC[C@@H](P(C)C)[C@@H](S)C1)[N+](=O)[O-] | 1.2 |

### C14H16F3N3O3 (±0.3 kcal/mol)

| isomer | enthalpy above the lowest of these (kcal/mol) |
| --- | --- |
| CCC(F)(F)[C@H](Cc1ncncc1C(N)=O)OC(=O)[C@@H]1C[C@H]1F | 0.0 |
| CCC(F)(F)[C@H](Cc1ncncc1C(N)=O)OC(=O)[C@H]1C[C@@H]1F | 0.1 |
| CCC(F)(F)[C@H](Cc1ncncc1C(N)=O)OC(=O)[C@@H]1C[C@@H]1F | 3.3 |
| CCC(F)(F)[C@H](Cc1ncncc1C(N)=O)OC(=O)[C@H]1C[C@H]1F | 3.4 |

### C8H12O2S (±0.2 kcal/mol)

| isomer | enthalpy above the lowest of these (kcal/mol) |
| --- | --- |
| C=C[C@H](CC(C)=O)S/C=C\O | 0.0 |
| C=C[C@H](CC(C)=O)S/C=C/O | 4.4 |

### C10H22OSSi (±0.6 kcal/mol)

| isomer | enthalpy above the lowest of these (kcal/mol) |
| --- | --- |
| CCO[C@H]1CC[C@H]([Si](C)(C)C)SC1 | 0.0 |
| CC(C)(C)CC(=S)OC[Si](C)(C)C | 2.3 |
| C[S@](=O)[C@@H]1CC[C@@H]([Si](C)(C)C)CC1 | 7.0 |
| CO[C@H]1CCS[C@@H]([Si](C)(C)C)CC1 | 8.1 |